## Calculated deprotonation enthalpies (gas phase, 298.15 K, from a machine-learned potential, ±0.5 kcal/mol)

### NC(=O)C1CC([N+](=O)[O-])OC1=O

ion formed: atom; deprotonation enthalpy (kcal/mol)
NC(=O)[C-]1CC([N+](=O)[O-])OC1=O: C; 329.7
[NH-]C(=O)C1CC([N+](=O)[O-])OC1=O: N; 343.5
NC(=O)C1C[C-]([N+](=O)[O-])OC1=O: C; 348.1

### O=C(OCc1ccccc1)C(O)S

O=C(OCc1ccccc1)C(O)[S-]: S; 335.2
O=C(OCc1ccccc1)[C-](O)S: C; 357.6

### CC(=O)Nc1cscc1[N+](=O)[O-]

CC(=O)[N-]c1cscc1[N+](=O)[O-]: N; 344.7
[CH2-]C(=O)Nc1cscc1[N+](=O)[O-]: C; 361.1

### carboxymethylacetylene (C#CCC(=O)O)

C#CCC(=O)[O-]: O; 339.8
C#C[CH-]C(=O)O: C; 350.3
[C-]#CCC(=O)O: C; 360.5